Distorted molecules: computed positions (Å), relaxed positions (Å), forces (eV/Å, ±0.009) and work on the way back, half of force times distance (eV); atoms in the order of the SMILES, hydrogens last

# COCCN=[N+]=[N-]

atom x y z x0 y0 z0 Fx Fy Fz work
C1 0.933 -0.915 1.567 0.894 -0.940 1.629 -2.694 -0.711 1.615 0.111
O2 0.632 -0.272 0.355 0.681 -0.296 0.393 1.043 -0.192 -0.071 0.027
C3 -0.611 -0.685 -0.139 -0.597 -0.567 -0.128 -0.972 9.321 1.162 0.550
C4 -0.926 0.263 -1.394 -0.769 0.256 -1.382 11.599 0.029 5.273 0.942
N5 -0.708 1.669 -1.069 -0.823 1.698 -1.094 -2.279 0.250 0.578 0.127
N6 0.338 2.250 -0.789 0.275 2.221 -0.885 -8.374 -7.739 -2.024 0.473
N7 1.163 2.916 -0.806 1.212 2.830 -0.694 8.812 6.913 1.019 -0.024
H8 1.916 -0.655 1.913 1.898 -0.689 1.955 0.309 0.218 -0.101 -0.009
H9 0.115 -0.563 2.411 0.173 -0.599 2.377 1.940 -0.915 -1.833 0.104
H10 0.845 -2.056 1.468 0.808 -2.026 1.527 0.154 1.497 0.177 0.025
H11 -0.625 -1.613 -0.303 -0.701 -1.633 -0.369 -0.270 -7.435 -1.738 0.142
H12 -1.327 -0.383 0.610 -1.372 -0.301 0.601 -0.677 -0.374 0.495 -0.002
H13 -0.047 -0.076 -1.969 0.037 0.031 -2.082 -0.749 0.267 -0.990 0.039
H14 -1.759 0.085 -1.754 -1.718 0.012 -1.851 -7.842 -1.132 -3.562 0.053

Sum of the work: 2.558 eV. Energy above the relaxed shape: 2.505 eV

# COC(=N)CC(C)(C)C

atom x y z x0 y0 z0 Fx Fy Fz work
C1 1.731 -1.367 2.487 1.765 -1.369 2.538 0.667 -2.185 6.643 0.183
O2 1.478 -1.044 1.302 1.514 -1.043 1.172 -2.144 2.480 -9.379 0.572
C3 0.125 -1.251 0.757 0.251 -1.252 0.754 5.818 -1.820 9.312 0.353
N4 -0.576 -1.781 1.665 -0.625 -1.721 1.548 -3.965 0.735 -2.576 0.270
C5 0.132 -1.051 -0.545 0.078 -0.841 -0.680 1.496 6.611 -7.607 1.167
C6 -0.197 0.580 -0.974 -0.393 0.614 -0.877 -4.436 0.533 5.598 0.715
C7 -0.435 0.867 -2.410 -0.437 0.879 -2.380 2.617 2.486 -0.124 0.010
C8 -1.927 0.944 -0.188 -1.789 0.810 -0.293 4.065 -12.465 0.513 1.089
C9 0.606 1.681 -0.113 0.577 1.592 -0.220 -0.439 -1.788 -5.915 0.402
H10 2.788 -1.271 2.669 2.818 -1.164 2.696 0.402 0.362 0.264 0.029
H11 1.475 -2.393 2.728 1.540 -2.416 2.727 -0.035 -0.726 0.017 0.007
H12 1.127 -0.824 3.200 1.150 -0.758 3.195 0.060 0.576 0.733 0.018
H13 -1.477 -1.767 1.079 -1.509 -1.818 1.061 0.410 -0.911 1.730 0.001
H14 1.094 -0.981 -1.105 1.032 -0.976 -1.192 -0.377 -1.375 0.940 -0.033
H15 -0.621 -1.481 -1.064 -0.651 -1.509 -1.146 -2.053 -1.937 -1.628 0.125
H16 -1.050 0.199 -2.903 -1.127 0.195 -2.878 -1.631 -1.393 -0.636 0.058
H17 0.576 0.690 -2.908 0.550 0.752 -2.828 -1.021 0.915 0.051 0.044
H18 -0.869 1.968 -2.566 -0.770 1.898 -2.580 1.273 -2.354 0.232 0.144
H19 -2.082 1.768 -0.552 -2.137 1.825 -0.485 -2.027 8.902 -3.152 0.204
H20 -1.814 0.704 0.866 -1.797 0.649 0.784 -0.292 0.612 -0.160 -0.013
H21 -2.444 0.070 -0.768 -2.504 0.121 -0.748 0.204 1.807 1.316 0.053
H22 0.667 1.440 0.899 0.607 1.455 0.861 -0.395 0.245 1.589 -0.017
H23 1.551 1.430 -0.604 1.589 1.457 -0.601 0.820 1.187 0.594 0.032
H24 0.140 2.593 -0.599 0.266 2.617 -0.423 0.986 -0.498 1.647 0.201

Sum of the work: 5.616 eV. Energy above the relaxed shape: 6.027 eV

# O=[N+]([O-])[C@@H]1C[C@H]1CCO

atom x y z x0 y0 z0 Fx Fy Fz work
O1 2.451 -1.050 -1.864 2.449 -1.054 -1.869 -0.727 0.920 -0.255 0.000
N2 1.479 -0.273 -1.911 1.485 -0.302 -1.904 0.870 -0.956 0.265 0.017
O3 1.434 0.786 -2.516 1.444 0.760 -2.507 0.095 -0.215 0.081 0.004
C4 0.320 -0.705 -1.146 0.304 -0.714 -1.147 -0.718 0.162 -0.376 0.005
C5 -1.041 -0.232 -1.647 -1.036 -0.243 -1.632 -0.284 -2.187 2.782 0.032
C6 -0.440 0.327 -0.395 -0.443 0.353 -0.398 0.697 1.833 0.120 0.023
C7 -0.947 -0.011 1.007 -0.975 0.005 0.966 -0.453 2.328 -1.524 0.056
C8 0.083 0.131 2.064 0.085 0.128 2.040 0.604 0.546 0.687 -0.008
O9 0.543 1.508 2.112 0.498 1.486 2.072 -2.226 -1.068 -1.671 0.095
H10 0.438 -1.674 -0.721 0.441 -1.696 -0.728 0.209 -0.418 -0.019 0.005
H11 -1.016 0.324 -2.500 -1.027 0.357 -2.528 -0.032 1.472 -2.009 0.053
H12 -1.874 -0.948 -1.520 -1.848 -0.948 -1.529 0.670 0.445 -0.227 0.010
H13 0.013 1.343 -0.537 -0.030 1.344 -0.512 -0.614 -1.011 0.330 0.017
H14 -1.341 -0.978 0.941 -1.365 -1.016 0.964 -0.562 -1.624 0.359 0.042
H15 -1.782 0.678 1.217 -1.806 0.669 1.211 0.183 -0.278 0.003 -0.001
H16 0.904 -0.529 1.815 0.929 -0.528 1.803 0.435 -0.150 0.128 0.005
H17 -0.343 -0.175 3.030 -0.327 -0.176 3.005 0.189 0.149 -0.160 0.003
H18 1.233 1.571 2.718 1.221 1.573 2.694 1.667 0.050 1.486 -0.028

Sum of the work: 0.329 eV. Energy above the relaxed shape: 0.324 eV

# C=C[C@@H](C[C@H](C=C)[S@](C)=O)OC(F)(F)F

atom x y z x0 y0 z0 Fx Fy Fz work
C1 -2.309 1.399 -0.785 -2.331 1.423 -0.769 0.182 1.683 0.284 0.020
C2 -1.509 1.550 0.270 -1.531 1.552 0.286 -0.123 -1.083 0.711 0.006
C3 -1.016 0.329 1.112 -0.999 0.391 1.062 0.905 2.909 -2.182 0.152
C4 0.526 0.343 1.021 0.518 0.310 1.043 -0.782 -2.647 2.040 0.069
C5 1.078 0.069 -0.328 1.068 0.073 -0.363 -0.349 0.467 -1.618 0.031
C6 0.646 -1.224 -0.938 0.645 -1.240 -0.927 0.605 -0.904 1.427 0.015
C7 -0.005 -1.382 -2.070 -0.024 -1.377 -2.072 -0.668 1.067 -1.162 0.010
S8 2.882 0.183 -0.191 2.895 0.156 -0.191 1.470 -2.789 1.375 0.047
C9 3.309 -0.103 -1.905 3.313 -0.099 -1.915 -0.039 0.944 -0.626 0.005
O10 3.351 -1.120 0.547 3.309 -1.068 0.539 -0.970 2.580 -1.303 0.093
O11 -1.392 0.550 2.460 -1.360 0.557 2.460 1.172 0.755 -0.343 0.021
C12 -2.403 -0.159 2.862 -2.377 -0.200 2.881 0.897 -2.313 2.055 0.079
F13 -3.490 -0.015 2.178 -3.496 -0.015 2.172 -1.341 0.356 -0.554 0.006
F14 -2.097 -1.512 2.805 -2.100 -1.510 2.812 -0.393 0.823 0.045 0.002
F15 -2.596 0.124 4.154 -2.628 0.102 4.143 -0.435 -0.035 -0.552 0.010
H16 -2.668 2.294 -1.308 -2.682 2.285 -1.317 0.176 -0.497 0.042 0.001
H17 -2.660 0.457 -1.107 -2.661 0.448 -1.104 -0.273 -0.876 -0.277 0.004
H18 -1.190 2.541 0.611 -1.211 2.531 0.626 -0.065 -0.425 -0.096 0.002
H19 -1.434 -0.559 0.681 -1.429 -0.538 0.688 -0.187 -0.605 0.122 -0.006
H20 0.869 -0.501 1.674 0.837 -0.504 1.696 -0.120 0.636 -0.261 -0.002
H21 0.913 1.229 1.463 0.924 1.237 1.452 0.244 0.928 0.202 0.004
H22 0.794 0.889 -0.994 0.797 0.895 -1.030 0.108 0.077 -0.190 0.004
H23 0.918 -2.112 -0.355 0.921 -2.111 -0.344 -0.052 0.313 -0.136 -0.001
H24 -0.293 -0.508 -2.665 -0.307 -0.516 -2.664 0.114 -0.255 0.185 0.000
H25 -0.318 -2.325 -2.477 -0.311 -2.351 -2.440 0.104 -0.354 0.152 0.008
H26 4.404 -0.110 -2.004 4.398 -0.088 -1.968 -0.442 0.077 0.224 0.006
H27 2.871 0.709 -2.526 2.902 0.717 -2.509 0.368 -0.371 0.398 0.008
H28 2.895 -1.037 -2.238 2.923 -1.059 -2.246 -0.106 -0.464 0.037 0.003

Sum of the work: 0.597 eV. Energy above the relaxed shape: 0.613 eV

# O=C(/C=C\c1ccc(F)cc1)OCBr

atom x y z x0 y0 z0 Fx Fy Fz work
O1 -0.717 1.944 0.221 -0.722 1.928 0.245 -1.799 -1.578 0.936 0.028
C2 -1.616 1.215 0.674 -1.597 1.225 0.678 2.106 1.786 -1.071 0.027
C3 -1.641 -0.235 0.812 -1.651 -0.236 0.807 -2.542 0.393 1.099 0.010
C4 -0.749 -1.149 0.507 -0.737 -1.174 0.482 1.619 -2.562 -0.594 0.049
C5 0.585 -1.159 -0.122 0.592 -1.171 -0.129 -0.150 -0.849 0.057 0.004
C6 1.181 -0.089 -0.766 1.216 -0.076 -0.742 1.528 -0.101 0.066 0.027
C7 2.480 -0.222 -1.299 2.476 -0.205 -1.308 -0.733 1.206 -0.454 0.014
C8 3.102 -1.427 -1.261 3.115 -1.431 -1.254 0.794 -1.216 0.339 0.009
F9 4.347 -1.563 -1.761 4.334 -1.552 -1.798 -0.176 0.175 -0.065 0.003
C10 2.547 -2.554 -0.649 2.537 -2.539 -0.662 -1.321 1.866 -0.138 0.021
C11 1.281 -2.413 -0.104 1.273 -2.397 -0.110 0.084 1.168 -0.174 0.010
O12 -2.767 1.734 1.148 -2.763 1.744 1.178 -0.259 0.653 0.263 0.007
C13 -2.892 3.142 1.075 -2.884 3.133 1.092 0.360 -0.058 -0.063 0.001
Br14 -3.547 3.684 -0.667 -3.551 3.680 -0.652 0.005 0.007 0.087 0.001
H15 -2.589 -0.625 1.278 -2.568 -0.587 1.255 1.085 0.630 -0.540 0.030
H16 -1.041 -2.203 0.746 -1.059 -2.178 0.738 0.062 1.063 -0.064 0.013
H17 0.774 0.893 -0.756 0.717 0.877 -0.771 -0.577 0.315 -0.055 0.014
H18 2.963 0.643 -1.773 2.964 0.631 -1.786 -0.190 -0.534 0.272 0.001
H19 3.051 -3.461 -0.610 3.066 -3.480 -0.643 0.893 -1.357 -0.007 0.020
H20 0.845 -3.253 0.384 0.802 -3.256 0.348 -0.374 -0.419 0.247 0.004
H21 -3.611 3.446 1.810 -3.631 3.435 1.813 -0.461 -0.131 0.093 0.005
H22 -1.964 3.688 1.245 -1.932 3.630 1.220 0.047 -0.455 -0.232 0.017

Sum of the work: 0.315 eV. Energy above the relaxed shape: 0.316 eV